**Electron affinities of radicals (calculated, isolated molecules, 298.15 K, from a machine-learned potential, ±0.02 eV)**

radical	anion	electron affinity (eV)
CC#CCOC=C[NH]	CC#CCOC=C[NH-]	1.051
CC=CO[CH]C#N	CC=CO[CH-]C#N	1.511
[CH2]C(=O)C=COCN	[CH2-]C(=O)C=COCN	1.884
CC(=O)CCOC=C[S]	CC(=O)CCOC=C[S-]	2.154
[CH2]C(=O)CCOC=CS	[CH2-]C(=O)CCOC=CS	2.222
CC(=O)[CH]COC=CS	CC(=O)[CH-]COC=CS	2.494